# Calculated electron affinities of radicals (gas phase, 298.15 K, ±0.5 kcal/mol)

radical,anion,electron affinity (kcal/mol)
[CH2]C(=O)c1ccnc(OC)n1,[CH2-]C(=O)c1ccnc(OC)n1,54.2
COc1nccc(C[NH])n1,COc1nccc(C[NH-])n1,30.7